# Electron affinities of radicals, computed (isolated molecules, 298.15 K, from a machine-learned potential, ±2 kJ/mol)

radical	anion	electron affinity (kJ/mol)
CC(C)(C)C1CN(C[NH])CCO1	CC(C)(C)C1CN(C[NH-])CCO1	117
C#CCN(C)C(=O)[CH]Cl	C#CCN(C)C(=O)[CH-]Cl	188
CC(=O)O[CH]C(=O)OP(=O)(O)O	CC(=O)O[CH-]C(=O)OP(=O)(O)O	294
[C]#CCN(C)C(=O)CCl	[C-]#CCN(C)C(=O)CCl	342
[O]C(=O)c1coc(C(=O)O)n1	O=C([O-])c1coc(C(=O)O)n1	409
[O]C(=O)c1nc(C(=O)O)co1	O=C(O)c1coc(C(=O)[O-])n1	432
CC(=O)OCC(=O)OP([O])(=O)O	CC(=O)OCC(=O)OP(=O)([O-])O	470